Proton affinities of C=Cc1cc2ccc(C(=O)OC)cc2o1, computed (isolated molecules, 298.15 K, ±3 kJ/mol)

ion formed: atom, proton affinity (kJ/mol)
C=Cc1cc2ccc(C(=[OH+])OC)cc2o1: O, 871